**Electron affinities of radicals, calculated (gas phase, 298.15 K, machine-learned potential, ±0.5 kcal/mol)**

radical: anion, electron affinity (kcal/mol)
CC(C)(C)N([S])C(=O)O: CC(C)(C)N([S-])C(=O)O, 56.4